**Isomers, computed (gas phase, 298.15 K, ±0.013 eV)**

C7H10O2:

isomer: enthalpy above the lowest of these (eV)
CC(=O)[C@H]1C[C@@H]1/C=C\O: 0.819
O=C[C@H]1CC[C@H](C=O)C1: 0.000
C#C[C@H]1CO[C@H](OC)C1: 1.870
COCC=C=CC(C)=O: 1.692
O=C(C1CCC1)[C@H]1CO1: 1.672
C#C[C@H]1CO[C@H](CO)C1: 1.717

C13H12N4O3S:

Nc1cc(O)cc(/N=N/[C@H](/C=N\O)C(=O)c2ccsc2)c1: 0.000
Nc1cc(O)cc(/N=N/[C@H](/C=N/O)C(=O)c2ccsc2)c1: 0.016

C9H10N2O:

N#CC[C@@H]1C=C[C@H](C(N)=O)C=C1: 0.000
N#CC[C@@H]1C=C[C@@H](C(N)=O)C=C1: 0.110